Reaction enthalpies from bond strengths, computed (isolated molecules, 298.15 K, bond dissociation enthalpies in kJ/mol, machine-learned potential, ±3 kJ/mol)

COc1ccnc2c(Cl)cc(OC(F)(F)F)nc12 + Cl (hydrogen chloride) -> COc1cc(Cl)nc2c(Cl)cc(OC(F)(F)F)nc12 + [H][H] (hydrogen); broken C-H in COc1ccnc2c(Cl)cc(OC(F)(F)F)nc12 447.1, Cl-H in Cl (hydrogen chloride) 431.1; formed C-Cl in COc1cc(Cl)nc2c(Cl)cc(OC(F)(F)F)nc12 387.1, H-H in [H][H] (hydrogen) 435.4; ΔH 878.2 - 822.5 = 55.7 kJ/mol

CC(=O)NCOCC(F)F + S (hydrogen sulfide) -> FC(F)CS + CC(=O)NCO; broken C-O in CC(=O)NCOCC(F)F 362.9, S-H in S (hydrogen sulfide) 380.5; formed C-S in FC(F)CS 319.6, O-H in CC(=O)NCO 450.6; ΔH 743.4 - 770.2 = -26.8 kJ/mol